## Bonds broken and formed (computed, isolated molecules, 298.15 K, bond dissociation enthalpies in kJ/mol, from a machine-learned potential, ±2 kJ/mol)

C#CCC(=O)C=CCCN + chlorine, ClCl → C#CCC(=O)C=CCCl + NCCl
Broken: C-C in C#CCC(=O)C=CCCN 273.5, Cl-Cl in chlorine, ClCl 242.0
Formed: C-Cl in C#CCC(=O)C=CCCl 274.0, C-Cl in NCCl 342.8
ΔH = 515.5 - 616.8 = -101.3 kJ/mol

C=CC(F)OC(C)=N + chloromethane, CCl → propene, C=CC + CC(=N)OC(F)Cl
Broken: C-C in C=CC(F)OC(C)=N 431.9, C-Cl in chloromethane, CCl 349.7
Formed: C-C in propene, C=CC 423.0, C-Cl in CC(=N)OC(F)Cl 356.8
ΔH = 781.6 - 779.8 = 1.8 kJ/mol

C=CN1CCC(C(C)(C)C)CC1=O + hydrogen chloride, Cl → vinyl chloride, C=CCl + CC(C)(C)C1CCNC(=O)C1
Broken: C-N in C=CN1CCC(C(C)(C)C)CC1=O 451.5, Cl-H in hydrogen chloride, Cl 431.1
Formed: C-Cl in vinyl chloride, C=CCl 396.0, N-H in CC(C)(C)C1CCNC(=O)C1 449.8
ΔH = 882.6 - 845.8 = 36.8 kJ/mol

COC=Cc1ccc(N)cc1 + chlorine, ClCl → Nc1ccc(C=COCCl)cc1 + hydrogen chloride, Cl
Broken: C-H in COC=Cc1ccc(N)cc1 406.8, Cl-Cl in chlorine, ClCl 242.0
Formed: C-Cl in Nc1ccc(C=COCCl)cc1 343.2, H-Cl in hydrogen chloride, Cl 431.1
ΔH = 648.8 - 774.3 = -125.5 kJ/mol